## Vibrations, computed (isolated molecules, harmonic)

### CO[C@@H]1CSCCC[C@@H]1S(=O)(=O)N[C@@]12CCCS[C@@H]1[C@@H](N)CCC2, C16H30N2O3S3

Harmonic vibrations (cm^-1): 17, 36, 44, 67, 84, 88, 113, 119, 132, 147, 153, 169, 178, 196, 202, 221, 242, 264, 276, 287, 288, 295, 305, 330, 336, 340, 353, 366, 375, 407, 421, 437, 452, 455, 487, 490, 520, 527, 554, 566, 602, 669, 681, 688, 713, 737, 760, 782, 786, 808, 832, 846, 863, 865, 871, 886, 918, 925, 943, 946, 956, 981, 989, 1000, 1003, 1019, 1030, 1042, 1054, 1080, 1085, 1092, 1120, 1121, 1139, 1142, 1149, 1159, 1170, 1172, 1180, 1189, 1191, 1203, 1219, 1226, 1238, 1245, 1266, 1273, 1277, 1280, 1288, 1301, 1304, 1315, 1327, 1333, 1343, 1348, 1357, 1368, 1378, 1384, 1387, 1388, 1395, 1399, 1401, 1412, 1416, 1446, 1465, 1474, 1480, 1483, 1489, 1490, 1496, 1498, 1503, 1504, 1507, 1509, 1515, 1643, 2966, 2994, 3012, 3024, 3028, 3037, 3039, 3041, 3042, 3044, 3047, 3048, 3058, 3065, 3071, 3072, 3079, 3084, 3090, 3094, 3101, 3111, 3112, 3114, 3124, 3141, 3148, 3403, 3497, 3586
Zero-point energy: 1228 kJ/mol
Entropy at 298.15 K (vibrations below 60 cm^-1 counted as 60): 678.7 J/(mol K)
Rotational constants (GHz): 0.283, 0.152, 0.146

### O=C(OC(F)(F)F)c1nnsn1, C3F3N3O2S

Harmonic vibrations (cm^-1): 29, 51, 104, 109, 192, 206, 317, 375, 439, 472, 549, 575, 606, 619, 662, 674, 800, 802, 872, 885, 890, 1007, 1162, 1208, 1241, 1275, 1304, 1372, 1474, 1856
Zero-point energy: 132 kJ/mol
Entropy at 298.15 K (vibrations below 60 cm^-1 counted as 60): 420.6 J/(mol K)
Rotational constants (GHz): 2.272, 0.422, 0.379

### C=CC(=C)CO/C=C/COC, C9H14O2

Harmonic vibrations (cm^-1): 34, 43, 86, 96, 112, 146, 154, 220, 240, 267, 322, 349, 392, 400, 464, 526, 545, 643, 658, 781, 820, 868, 921, 929, 941, 968, 973, 974, 1017, 1026, 1058, 1082, 1115, 1163, 1185, 1212, 1250, 1281, 1298, 1310, 1324, 1326, 1376, 1403, 1422, 1449, 1471, 1476, 1495, 1500, 1510, 1520, 1648, 1692, 1707, 2991, 2997, 3001, 3040, 3062, 3095, 3141, 3155, 3160, 3164, 3187, 3198, 3245, 3263
Zero-point energy: 562 kJ/mol
Entropy at 298.15 K (vibrations below 60 cm^-1 counted as 60): 466.8 J/(mol K)
Rotational constants (GHz): 2.243, 0.409, 0.375

### C=CC(=C)CO/C=C\COC, C9H14O2

Harmonic vibrations (cm^-1): 14, 37, 55, 85, 124, 153, 180, 200, 227, 299, 322, 357, 402, 413, 471, 558, 568, 644, 727, 765, 778, 821, 928, 932, 936, 943, 953, 980, 997, 1017, 1023, 1086, 1108, 1128, 1168, 1184, 1221, 1258, 1313, 1324, 1326, 1354, 1378, 1394, 1433, 1445, 1474, 1478, 1496, 1502, 1508, 1512, 1645, 1693, 1721, 2997, 3027, 3034, 3059, 3096, 3110, 3137, 3145, 3148, 3152, 3162, 3196, 3237, 3250
Zero-point energy: 561 kJ/mol
Entropy at 298.15 K (vibrations below 60 cm^-1 counted as 60): 465.1 J/(mol K)
Rotational constants (GHz): 1.558, 0.701, 0.588

### O=C1[C@H]([SiH3])CC[C@@H]1c1cccs1, C9H12OSSi

Harmonic vibrations (cm^-1): 24, 39, 98, 120, 128, 150, 217, 232, 276, 358, 444, 473, 497, 550, 574, 614, 621, 644, 678, 702, 711, 763, 813, 854, 865, 874, 904, 925, 933, 937, 962, 963, 965, 1034, 1050, 1074, 1098, 1121, 1151, 1167, 1188, 1197, 1256, 1279, 1291, 1316, 1344, 1356, 1386, 1477, 1497, 1508, 1569, 1782, 2247, 2256, 2277, 3035, 3042, 3050, 3078, 3106, 3115, 3213, 3226, 3255
Zero-point energy: 484 kJ/mol
Entropy at 298.15 K (vibrations below 60 cm^-1 counted as 60): 454.8 J/(mol K)
Rotational constants (GHz): 1.160, 0.529, 0.487

### O=S(=O)(N[C@@H]1CCCO1)[C@H]1CC[C@@]23SCC[C@@H]2CC[C@@H]3N1, C14H24N2O3S2

Harmonic vibrations (cm^-1): 26, 38, 44, 57, 69, 81, 114, 140, 147, 202, 207, 226, 237, 246, 270, 306, 316, 324, 367, 395, 422, 452, 463, 474, 500, 529, 544, 556, 564, 577, 592, 598, 671, 676, 683, 713, 735, 762, 792, 857, 866, 875, 880, 882, 899, 902, 921, 934, 954, 955, 963, 982, 1001, 1008, 1041, 1047, 1058, 1081, 1089, 1096, 1106, 1128, 1146, 1148, 1169, 1171, 1182, 1193, 1206, 1208, 1213, 1222, 1231, 1236, 1270, 1272, 1288, 1303, 1305, 1314, 1316, 1332, 1333, 1338, 1342, 1356, 1364, 1370, 1371, 1378, 1386, 1392, 1398, 1424, 1478, 1485, 1486, 1490, 1491, 1494, 1495, 1500, 1505, 1514, 1539, 2942, 3026, 3038, 3047, 3048, 3050, 3051, 3054, 3057, 3063, 3066, 3078, 3079, 3088, 3095, 3098, 3105, 3111, 3113, 3119, 3129, 3139, 3551, 3571
Zero-point energy: 1017 kJ/mol
Entropy at 298.15 K (vibrations below 60 cm^-1 counted as 60): 597.2 J/(mol K)
Rotational constants (GHz): 0.541, 0.163, 0.147